Distorted molecules: calculated positions (bohr), displacements from the relaxed shape (bohr), forces (hartree/bohr, ±0.00018) and work on the way back, half of force times distance (hartree); atoms in the order of the SMILES, hydrogens last

Nc1ccc(CF)s1

{"atoms": ["N", "C", "C", "C", "C", "C", "F", "S", "H", "H", "H", "H", "H", "H"],
 "positions": [[-1.894, 4.227, -2.668], [-0.555, 2.263, -1.602], [1.9, 2.05, -0.925], [2.093, -0.401, 0.592], [-0.067, -1.878, 0.608], [-0.694, -4.129, 2.108], [1.686, -5.064, 3.146], [-2.644, -0.323, -0.547], [-0.522, 5.784, -3.028], [-3.274, 5.07, -2.192], [3.321, 3.261, -1.104], [3.713, -1.046, 1.238], [-1.824, -4.012, 3.417], [-1.073, -5.986, 0.744]],
 "displacements": [[-0.233, -0.066, 0.278], [0.121, -0.06, -0.118], [0.156, 0.12, -0.227], [0.05, 0.019, -0.006], [0.075, -0.123, -0.176], [-0.127, 0.108, 0.05], [0.017, -0.016, 0.009], [-0.032, -0.133, 0.132], [-0.12, 0.075, 0.128], [0.03, 0.085, 0.083], [0.068, -0.004, -0.088], [-0.086, 0.036, -0.152], [0.144, 0.071, -0.144], [0.102, -0.3, 0.019]],
 "forces": [[0.1893, 0.0073, -0.086], [-0.0535, -0.0043, 0.0266], [-0.0736, -0.1103, 0.0427], [-0.0778, 0.0335, -0.0641], [0.0115, 0.0315, 0.021], [0.1695, -0.1007, -0.1697], [-0.0219, 0.0148, 0.0027], [0.0227, 0.0336, -0.0278], [-0.0389, -0.0467, 0.0043], [-0.1282, 0.0485, 0.0595], [0.0541, 0.051, -0.0107], [0.0753, -0.0286, 0.0334], [-0.1214, 0.0177, 0.1362], [-0.007, 0.0528, 0.0318]],
 "work": [[0.0342], [0.0047], [0.0172], [0.0014], [0.0034], [0.0204], [0.0003], [0.0044], [-0.0009], [-0.0026], [-0.0022], [0.0063], [0.0179], [0.008]]}

Sum of the work: 0.1126 hartree. Energy above the relaxed shape: 0.1093 hartree

O=C[C@@H](O)[C@H](O)c1ccccc1

{"atoms": ["O", "C", "C", "O", "C", "O", "C", "C", "C", "C", "C", "C", "H", "H", "H", "H", "H", "H", "H", "H", "H", "H"],
 "positions": [[-0.747, -6.721, -0.494], [-0.58, -4.534, 0.348], [1.925, -3.191, 0.413], [3.812, -4.848, -0.296], [1.951, -0.892, -1.34], [4.479, 0.093, -1.258], [0.098, 1.071, -0.516], [-2.261, 1.35, -1.763], [-3.92, 3.18, -0.906], [-3.425, 4.7, 1.2], [-1.074, 4.508, 2.384], [0.743, 2.716, 1.487], [-2.264, -3.486, 1.01], [2.277, -2.491, 2.336], [3.042, -6.397, -0.892], [1.498, -1.483, -3.229], [5.583, -1.29, -1.536], [-2.676, 0.175, -3.307], [-5.77, 3.311, -1.799], [-4.753, 6.098, 1.854], [-0.599, 5.719, 3.96], [2.548, 2.56, 2.47]],
 "displacements": [[0.02, -0.061, -0.007], [0.014, -0.008, 0.032], [0.0, 0.007, 0.004], [-0.052, 0.01, 0.017], [-0.018, -0.014, 0.002], [0.044, -0.038, 0.066], [-0.031, -0.043, -0.014], [-0.053, 0.002, -0.072], [0.038, 0.058, -0.05], [-0.053, 0.015, 0.026], [-0.039, 0.038, 0.025], [0.034, 0.026, -0.041], [-0.011, -0.012, 0.028], [0.024, 0.042, -0.007], [0.002, -0.004, -0.028], [0.032, 0.035, 0.018], [0.018, -0.012, 0.02], [-0.024, 0.024, -0.017], [-0.009, 0.015, -0.002], [-0.029, 0.023, 0.038], [-0.032, 0.025, 0.036], [0.006, 0.018, 0.054]],
 "forces": [[0.0031, 0.0426, 0.0171], [-0.0107, -0.0345, -0.0142], [-0.0109, -0.0034, 0.0036], [0.0174, -0.0083, -0.0041], [0.0164, 0.0049, 0.0096], [-0.0225, 0.0134, 0.0007], [-0.001, 0.0222, 0.0056], [0.0299, 0.0151, 0.0347], [-0.0214, -0.0015, 0.0022], [0.0188, -0.0035, -0.0037], [0.0123, -0.018, -0.0147], [-0.0256, 0.0047, 0.0062], [0.0045, -0.0048, -0.0018], [-0.0014, -0.0008, -0.0012], [-0.0031, 0.0028, 0.0018], [-0.0018, -0.0059, -0.012], [0.0073, -0.0129, -0.0021], [-0.0076, -0.0126, -0.0188], [0.0048, 0.0024, -0.0001], [-0.0038, -0.0009, -0.0011], [-0.0001, -0.0006, -0.0002], [-0.0045, -0.0006, -0.0075]],
 "work": [[0.0013], [0.0002], [0.0], [0.0005], [0.0002], [0.0007], [0.0005], [0.002], [0.0005], [0.0006], [0.0008], [0.0005], [0.0], [0.0], [0.0], [0.0002], [-0.0001], [-0.0001], [0.0], [0.0], [0.0], [0.0002]]}

Sum of the work: 0.0081 hartree. Energy above the relaxed shape: 0.0082 hartree

C[S@@](=O)/C=C\[C@H](O)OC(F)(F)F

{"atoms": ["C", "S", "O", "C", "C", "C", "O", "O", "C", "F", "F", "F", "H", "H", "H", "H", "H", "H", "H"],
 "positions": [[-1.319, -4.799, -3.147], [-3.445, -2.539, -2.073], [-2.89, -2.701, 0.975], [-1.739, 0.533, -2.996], [0.264, 1.706, -1.587], [1.26, 0.955, 0.971], [1.167, -1.219, 2.078], [-0.046, 3.005, 2.716], [1.551, 3.608, 4.198], [3.201, 5.556, 2.715], [2.845, 2.443, 5.682], [0.085, 5.239, 5.818], [-1.121, -4.267, -5.097], [-2.13, -6.747, -2.687], [0.579, -4.399, -2.18], [-2.32, 1.047, -4.655], [0.562, 3.345, -2.612], [3.238, 1.67, 0.359], [-0.555, -2.124, 1.778]],
 "displacements": [[-0.214, -0.044, 0.023], [-0.072, -0.002, -0.123], [0.427, 0.089, 0.119], [0.009, 0.278, -0.094], [0.29, 0.086, 0.079], [-0.034, -0.171, 0.164], [-0.155, 0.081, 0.409], [-0.116, 0.171, 0.145], [-0.05, -0.326, -0.066], [-0.089, 0.083, -0.439], [-0.084, 0.159, 0.059], [-0.124, -0.068, 0.005], [-0.23, 0.177, 0.096], [-0.266, -0.118, 0.125], [-0.092, 0.07, -0.004], [0.134, 0.119, 0.048], [0.007, -0.028, -0.058], [-0.018, -0.052, -0.251], [-0.132, -0.191, 0.017]],
 "forces": [[0.0283, -0.0135, 0.0149], [0.03, 0.0426, 0.0918], [-0.0448, -0.0053, -0.0675], [0.0695, -0.0524, 0.137], [-0.1244, -0.088, -0.0353], [0.0282, 0.0603, -0.0435], [0.0124, -0.0236, 0.0001], [-0.0519, -0.1097, -0.1153], [-0.0092, 0.2228, 0.0478], [-0.0089, -0.0396, 0.0363], [0.0679, -0.073, 0.0341], [0.025, -0.0012, -0.0037], [0.0029, -0.0152, -0.0162], [0.0145, 0.0291, -0.0123], [-0.0293, -0.011, -0.0113], [-0.0304, 0.038, -0.0959], [0.029, 0.0395, -0.0004], [-0.0133, -0.0118, 0.0438], [0.0044, 0.0118, -0.0044]],
 "work": [[0.0026], [0.0068], [0.0138], [0.0134], [0.0232], [0.0092], [0.0019], [0.0147], [0.0377], [0.0092], [0.0076], [0.0015], [0.0025], [0.0044], [-0.001], [0.0021], [0.0004], [0.0051], [0.0015]]}

Sum of the work: 0.1566 hartree. Energy above the relaxed shape: 0.1622 hartree

C=CC[C@@H]1N[C@H]1c1ccccc1

{"atoms": ["C", "C", "C", "C", "N", "C", "C", "C", "C", "C", "C", "C", "H", "H", "H", "H", "H", "H", "H", "H", "H", "H", "H", "H", "H"],
 "positions": [[6.281, -4.109, 2.152], [3.731, -4.356, 1.906], [2.505, -4.469, -0.536], [1.386, -1.864, -1.303], [2.895, 0.522, -1.368], [0.649, 0.302, 0.466], [-1.637, 1.745, -0.122], [-3.573, 2.0, 1.876], [-5.732, 3.376, 1.419], [-5.998, 4.772, -0.822], [-4.172, 4.56, -2.628], [-1.827, 3.265, -2.265], [7.554, -4.122, 0.665], [7.22, -4.027, 4.047], [2.656, -4.181, 3.544], [1.077, -5.712, -0.546], [3.803, -4.812, -2.123], [0.225, -1.97, -3.144], [4.438, 0.136, -0.142], [0.98, -0.248, 2.552], [-3.428, 0.813, 3.379], [-7.094, 3.359, 2.794], [-7.692, 5.883, -1.092], [-4.205, 5.899, -4.381], [-0.355, 3.173, -3.497]],
 "displacements": [[-0.028, -0.04, -0.019], [-0.083, -0.122, 0.042], [-0.03, -0.161, 0.123], [0.019, -0.051, 0.136], [0.079, -0.01, -0.123], [0.042, 0.146, 0.057], [-0.008, -0.044, -0.095], [-0.036, 0.097, 0.09], [-0.049, 0.009, 0.039], [-0.061, 0.035, 0.025], [-0.14, -0.079, 0.03], [0.061, 0.088, -0.013], [-0.02, -0.081, 0.102], [0.07, -0.037, 0.017], [0.046, 0.098, 0.023], [0.025, 0.028, 0.105], [-0.101, 0.045, -0.019], [-0.025, -0.063, 0.011], [0.036, -0.06, 0.074], [-0.021, 0.007, 0.174], [-0.086, -0.03, -0.145], [0.052, -0.082, -0.008], [-0.093, 0.004, 0.073], [0.009, 0.184, 0.005], [0.027, 0.053, 0.133]],
 "forces": [[-0.0297, -0.0051, 0.0518], [0.0695, 0.0078, -0.0044], [0.0346, 0.0741, -0.0297], [-0.0225, 0.0168, -0.03], [0.0051, -0.0249, 0.0501], [0.0171, -0.0465, 0.0014], [-0.0234, 0.0349, 0.041], [0.0219, 0.0091, -0.0877], [0.0347, 0.001, -0.025], [-0.0109, -0.0126, 0.0129], [0.0428, 0.043, -0.0508], [-0.0679, -0.0174, 0.0484], [0.0176, -0.0021, -0.0326], [-0.0149, 0.0022, -0.0182], [-0.0208, -0.0035, 0.0251], [-0.0539, -0.049, -0.0038], [0.0006, -0.0093, 0.0096], [0.0157, -0.0004, 0.033], [-0.0164, 0.0094, -0.0212], [-0.0003, 0.0186, -0.0361], [0.0048, -0.0272, 0.047], [-0.035, 0.0044, 0.0304], [0.0025, 0.0006, -0.0034], [-0.0062, -0.0295, 0.0321], [0.0349, 0.0056, -0.0399]],
 "work": [[0.0], [0.0035], [0.0083], [0.0027], [0.0028], [0.003], [0.0026], [0.0039], [0.0013], [-0.0003], [0.0055], [0.0032], [0.0018], [0.0007], [0.0004], [0.0016], [0.0003], [0.0], [0.0014], [0.0031], [0.0032], [0.0012], [0.0002], [0.0027], [0.002]]}

Sum of the work: 0.0549 hartree. Energy above the relaxed shape: 0.0555 hartree

C=CC[C@@](O)(C#N)C[C@H]1CO1

{"atoms": ["C", "C", "C", "C", "O", "C", "N", "C", "C", "C", "O", "H", "H", "H", "H", "H", "H", "H", "H", "H", "H", "H"],
 "positions": [[-0.613, 4.549, -4.073], [0.509, 4.352, -1.985], [2.474, 2.292, -1.242], [1.611, 0.388, 0.859], [3.529, -1.246, 1.301], [0.832, 1.684, 3.072], [0.129, 2.992, 4.795], [-0.803, -1.286, -0.248], [-1.722, -2.89, 1.939], [-2.352, -5.663, 1.535], [-0.097, -4.917, 2.874], [-0.146, 3.418, -5.596], [-2.009, 6.021, -4.479], [0.024, 5.554, -0.354], [4.034, 2.974, -0.626], [2.705, 1.132, -3.042], [2.893, -2.788, 2.02], [-2.059, 0.121, -0.806], [-0.249, -2.335, -1.638], [-2.727, -1.953, 3.475], [-3.553, -6.478, 2.613], [-2.037, -6.35, -0.378]],
 "displacements": [[0.008, -0.002, 0.052], [0.041, 0.089, -0.112], [0.126, 0.057, 0.043], [0.128, 0.015, 0.102], [-0.042, -0.044, 0.042], [0.046, -0.124, -0.001], [-0.046, 0.061, -0.051], [0.003, -0.112, -0.138], [0.08, -0.025, -0.001], [-0.045, -0.125, 0.048], [-0.031, -0.135, 0.072], [0.037, 0.119, 0.086], [-0.056, -0.036, -0.004], [0.023, 0.0, -0.001], [-0.081, -0.087, -0.011], [-0.07, 0.009, -0.077], [-0.056, -0.055, -0.014], [0.241, 0.02, -0.068], [-0.066, -0.038, 0.085], [0.066, -0.012, -0.002], [0.12, 0.042, -0.034], [-0.048, -0.045, 0.005]],
 "forces": [[-0.0517, 0.0357, -0.0642], [0.0537, -0.0198, 0.1237], [-0.1252, -0.056, -0.0686], [-0.0428, -0.0247, -0.0709], [0.0396, -0.0149, 0.0051], [-0.0396, 0.0772, 0.0938], [0.0269, -0.0532, -0.0652], [0.0156, 0.0633, 0.1304], [-0.0226, -0.0308, -0.0032], [0.0905, 0.0861, -0.0683], [0.0007, 0.0116, -0.0131], [0.0077, -0.0248, -0.0298], [0.0053, -0.0057, 0.0053], [0.0005, -0.0008, -0.0111], [0.1085, 0.0506, 0.0339], [0.0068, 0.0109, 0.0262], [-0.0022, -0.0023, 0.0019], [-0.0326, 0.0161, -0.0096], [0.0399, -0.06, -0.086], [0.0043, -0.0004, -0.0048], [-0.083, -0.0551, 0.0685], [-0.0004, -0.0032, 0.006]],
 "work": [[0.0019], [0.0067], [0.011], [0.0065], [0.0004], [0.0057], [0.0006], [0.0125], [0.0005], [0.0091], [0.0013], [0.0026], [0.0001], [0.0], [0.0068], [0.0012], [-0.0001], [0.0034], [0.0038], [-0.0001], [0.0073], [-0.0001]]}

Sum of the work: 0.0811 hartree. Energy above the relaxed shape: 0.0763 hartree

CO[C@@H]1O[C@@H]1S(C)(=O)=O

{"atoms": ["C", "O", "C", "O", "C", "S", "C", "O", "O", "H", "H", "H", "H", "H", "H", "H", "H"],
 "positions": [[-4.137, -1.779, 1.435], [-2.543, 0.136, 0.695], [-1.791, 0.011, -1.716], [0.057, -1.755, -2.538], [0.725, 0.805, -2.634], [3.162, 2.045, -0.67], [3.02, 0.12, 2.175], [2.523, 4.512, -0.11], [5.476, 1.521, -1.993], [-4.725, -1.324, 3.34], [-3.345, -3.63, 1.214], [-5.86, -1.742, 0.186], [-3.328, 0.045, -3.026], [0.966, 1.646, -4.506], [3.238, -1.869, 1.519], [1.351, 0.545, 3.196], [4.838, 0.624, 3.17]],
 "displacements": [[0.017, -0.008, 0.016], [-0.152, -0.007, -0.026], [-0.021, 0.007, 0.05], [-0.065, 0.038, -0.051], [0.024, -0.028, -0.017], [0.002, 0.03, -0.045], [-0.094, -0.022, 0.054], [0.019, -0.054, -0.098], [0.016, 0.037, -0.042], [-0.049, 0.083, -0.027], [-0.047, 0.005, -0.042], [-0.027, -0.068, -0.04], [0.036, -0.017, 0.034], [-0.002, 0.025, -0.012], [0.041, -0.036, -0.052], [-0.081, -0.014, -0.011], [0.013, -0.059, 0.043]],
 "forces": [[-0.047, -0.0038, -0.0145], [0.0351, 0.0217, 0.011], [0.0067, 0.0061, -0.0235], [0.0092, -0.0177, 0.0084], [-0.0145, 0.0127, 0.0009], [0.0219, -0.081, -0.002], [0.0487, -0.0042, -0.0266], [-0.0193, 0.0704, 0.0161], [-0.0054, -0.0017, 0.0065], [0.0009, -0.0064, 0.0028], [0.0098, -0.0099, 0.0056], [0.0102, -0.0013, 0.0118], [-0.0108, 0.0038, -0.0094], [-0.0024, -0.0022, 0.0033], [-0.0084, 0.0145, 0.0079], [-0.0124, 0.0011, 0.0088], [-0.0224, -0.0022, -0.0071]],
 "work": [[0.0005], [0.0029], [0.0006], [0.0008], [0.0004], [0.0011], [0.003], [0.0029], [0.0002], [0.0003], [0.0004], [0.0003], [0.0004], [0.0], [0.0006], [-0.0004], [0.0002]]}

Sum of the work: 0.0143 hartree. Energy above the relaxed shape: 0.0142 hartree